**Computed bond strengths (gas phase, 298.15 K, from a machine-learned potential, ±0.02 eV)**

**CC(=O)CC(C)C1CC1**

bond  radicals formed             bond dissociation enthalpy (eV)
C-H   CC(=O)CC(C)C1[CH]C1 + [H]   4.723
C-H   CC(=O)CC(C)[C]1CC1 + [H]    4.613
C-H   [CH2]C(CC(C)=O)C1CC1 + [H]  4.422
C-C   C[CH]CC(C)=O + [CH]1CC1     4.241
C-H   [CH2]C(=O)CC(C)C1CC1 + [H]  4.182
C-H   C[C](CC(C)=O)C1CC1 + [H]    4.139
C-H   CC(=O)[CH]C(C)C1CC1 + [H]   4.011
C-C   CC(=O)C[CH]C1CC1 + [CH3]    3.769
C-C   [CH3] + CC(C[C]=O)C1CC1     3.656
C-C   C[C]=O + [CH2]C(C)C1CC1     3.648
C-C   [CH2]C(C)=O + C[CH]C1CC1    3.534

**CC(=O)CC(C)N(C)C**

bond  radicals formed             bond dissociation enthalpy (eV)
C-H   [CH2]C(CC(C)=O)N(C)C + [H]  4.423
C-H   [CH2]C(=O)CC(C)N(C)C + [H]  4.197
C-H   CC(=O)[CH]C(C)N(C)C + [H]   4.002
C-H   [CH2]N(C)C(C)CC(C)=O + [H]  3.985
C-H   C[C](CC(C)=O)N(C)C + [H]    3.946
C-C   [CH3] + CC(C[C]=O)N(C)C     3.687
C-C   C[C]=O + [CH2]C(C)N(C)C     3.648
C-C   CC(=O)C[CH]N(C)C + [CH3]    3.477
C-N   C[CH]CC(C)=O + C[N]C        3.376
C-N   C[N]C(C)CC(C)=O + [CH3]     3.361
C-C   [CH2]C(C)=O + C[CH]N(C)C    3.282

**CC(=O)CC(C)[N+](=O)[O-]**

bond  radicals formed                    bond dissociation enthalpy (eV)
C-H   [CH2]C(CC(C)=O)[N+](=O)[O-] + [H]  4.462
C-H   [CH2]C(=O)CC(C)[N+](=O)[O-] + [H]  4.197
C-H   CC(=O)[CH]C(C)[N+](=O)[O-] + [H]   4.104
C-H   C[C](CC(C)=O)[N+](=O)[O-] + [H]    4.080
C-C   CC(=O)C[CH][N+](=O)[O-] + [CH3]    3.878
C-C   [CH3] + CC(C[C]=O)[N+](=O)[O-]     3.762
C-C   C[C]=O + [CH2]C(C)[N+](=O)[O-]     3.693
C-C   [CH2]C(C)=O + C[CH][N+](=O)[O-]    3.532
C-N   C[CH]CC(C)=O + O=[N+][O-]          2.722